Calculated positions (Å) and forces (eV/Å, ±0.009), one bond to hydrogen stretched or pressed. Atoms in the order of the SMILES, hydrogens last

molecule                         bond     relaxed length (Å)  length (Å)  force on H, away from its neighbour (eV/Å)  energy above the relaxed shape (eV)
NC(=O)[C@@H]1CC[C@@H]1Cc1ccccc1  C4–H17   1.089               1.415       -4.345                                      0.966
O=C/C=C/[SiH3]                   Si5–H9   1.475               1.770       -2.882                                      0.527
C=C[C@@H](CC(=O)O)[S@@](C)=O     C9–H19   1.088               0.958       6.478                                       0.372
C=C[C@@H](CC#N)OC/C=C\CC(=O)O    C8–H21   1.094               1.007       3.603                                       0.145
SC=C=CCc1ccc(Cl)cc1              C4–H15   1.085               1.411       -4.542                                      1.008
OCCSCOc1ccccc1                   C10–H22  1.080               0.950       6.717                                       0.383

## NC(=O)[C@@H]1CC[C@@H]1Cc1ccccc1

atom  x (Å)   y (Å)   z (Å)   Fx (eV/Å)  Fy (eV/Å)  Fz (eV/Å)
N1    0.335   1.248   -2.379  0.014      -0.082     0.011
C2    1.100   0.332   -1.721  -0.284     0.442      -0.173
O3    1.414   -0.729  -2.234  0.074      0.000      0.152
C4    1.570   0.747   -0.351  -1.093     3.210      0.998
C5    3.099   0.530   -0.176  0.005      0.212      0.049
C6    2.814   -0.801  0.549   -0.042     0.025      -0.068
C7    1.357   -0.337  0.754   -0.101     0.179      0.126
C8    0.237   -1.355  0.623   -0.026     -0.002     -0.049
C9    -1.122  -0.707  0.614   -0.020     0.023      -0.001
C10   -1.894  -0.679  -0.546  -0.001     -0.005     0.000
C11   -3.134  -0.045  -0.564  0.025      -0.002     0.029
C12   -3.618  0.573   0.583   0.008      -0.022     -0.013
C13   -2.858  0.549   1.748   0.011      0.016      0.026
C14   -1.621  -0.084  1.761   -0.023     -0.010     -0.010
H15   -0.089  0.952   -3.240  0.000      -0.028     -0.023
H16   -0.107  1.989   -1.869  0.040      -0.001     0.023
H17   1.089   2.039   -0.033  1.447      -3.970     -1.011
H18   3.681   0.478   -1.092  -0.031     0.022      -0.014
H19   3.523   1.282   0.487   0.005      -0.033     -0.004
H20   3.396   -1.025  1.442   -0.027     0.035      -0.014
H21   2.859   -1.639  -0.142  -0.003     -0.001     -0.008
H22   1.263   0.190   1.706   0.016      -0.027     -0.014
H23   0.310   -2.053  1.461   0.015      0.005      0.007
H24   0.379   -1.929  -0.293  -0.001     0.008      0.010
H25   -1.518  -1.161  -1.440  -0.006     0.003      0.010
H26   -3.722  -0.040  -1.471  -0.011     -0.001     -0.017
H27   -4.583  1.060   0.573   0.000      0.009      -0.001
H28   -3.230  1.020   2.648   0.005      -0.011     -0.019
H29   -1.038  -0.106  2.674   0.000      0.005      0.002

## O=C/C=C/[SiH3]

atom  x (Å)   y (Å)   z (Å)   Fx (eV/Å)  Fy (eV/Å)  Fz (eV/Å)
O1    -2.774  -1.280  -1.177  0.015      0.008      0.004
C2    -1.964  -1.041  -0.311  -0.017     0.003      0.000
C3    -0.725  -0.274  -0.534  -0.007     0.011      -0.069
C4    0.135   -0.046  0.469   0.126      -0.020     0.089
Si5   1.719   0.912   0.271   1.975      -1.546     0.616
H6    -2.113  -1.395  0.725   0.003      -0.002     0.005
H7    -0.557  0.086   -1.543  0.002      -0.009     -0.003
H8    -0.131  -0.453  1.443   0.019      0.011      -0.009
H9    3.099   -0.114  0.689   -2.248     1.671      -0.678
H10   1.824   1.354   -1.131  0.061      -0.052     0.034
H11   1.713   2.081   1.171   0.071      -0.073     0.008

## C=C[C@@H](CC(=O)O)[S@@](C)=O

atom  x (Å)   y (Å)   z (Å)   Fx (eV/Å)  Fy (eV/Å)  Fz (eV/Å)
C1    -0.819  -2.105  -1.386  -0.044     0.008      0.028
C2    -1.199  -1.069  -0.639  0.057      -0.022     -0.011
C3    -0.273  0.017   -0.195  0.009      -0.012     -0.015
C4    -0.824  1.424   -0.494  -0.022     0.020      -0.003
C5    0.262   2.410   -0.898  0.004      0.011      -0.031
O6    0.265   2.939   -1.979  -0.002     -0.008     0.022
O7    1.222   2.639   -0.004  -0.011     -0.019     0.014
S8    -0.065  -0.141  1.619   0.057      0.060      0.035
C9    1.190   -1.417  1.595   2.237      4.980      2.927
O10   0.621   1.105   2.087   -0.025     0.017      0.007
H11   0.203   -2.212  -1.723  0.015      0.005      -0.006
H12   -1.527  -2.862  -1.692  0.017      0.009      0.000
H13   -2.231  -0.976  -0.322  -0.024     -0.002     0.007
H14   0.714   -0.114  -0.644  -0.013     -0.001     0.006
H15   -1.517  1.367   -1.331  0.015      -0.001     0.018
H16   -1.364  1.818   0.371   0.005      -0.005     -0.010
H17   1.052   2.144   0.830   0.008      0.011      -0.008
H18   2.071   -1.019  1.094   0.010      0.065      0.060
H19   0.845   -2.187  1.142   -2.331     -5.208     -3.068
H20   1.419   -1.658  2.629   0.035      0.091      0.026

## C=C[C@@H](CC#N)OC/C=C\CC(=O)O

atom  x (Å)   y (Å)   z (Å)   Fx (eV/Å)  Fy (eV/Å)  Fz (eV/Å)
C1    3.490   0.929   -0.838  0.029      -0.001     0.035
C2    2.643   0.106   -0.224  -0.001     0.000      0.005
C3    1.280   -0.227  -0.751  -0.021     -0.006     0.011
C4    1.166   -1.728  -1.015  0.032      0.002      0.008
C5    -0.037  -2.070  -1.769  -0.036     -0.013     -0.020
N6    -0.982  -2.336  -2.379  0.024      0.010      0.015
O7    0.277   0.099   0.194   -0.027     -0.142     -0.020
C8    0.006   1.496   0.203   -2.934     -1.609     -0.306
C9    -0.898  1.883   1.329   -0.038     -0.008     -0.016
C10   -1.833  1.150   1.934   -0.027     0.010      0.028
C11   -2.203  -0.269  1.626   -0.001     -0.014     -0.024
C12   -2.532  -0.527  0.176   0.011      0.043      -0.022
O13   -2.632  0.299   -0.692  -0.004     -0.023     0.023
O14   -2.709  -1.842  -0.034  0.001      -0.015     0.026
H15   3.226   1.409   -1.770  -0.007     0.011      -0.027
H16   4.467   1.142   -0.428  -0.016     0.002      -0.009
H17   2.909   -0.362  0.718   0.002      0.003      -0.003
H18   1.103   0.318   -1.685  0.004      -0.002     -0.002
H19   2.034   -2.068  -1.579  -0.011     0.000      0.004
H20   1.151   -2.258  -0.062  -0.003     0.007      -0.006
H21   0.872   2.001   0.294   3.110      1.790      0.330
H22   -0.457  1.776   -0.750  -0.081     -0.031     -0.013
H23   -0.776  2.909   1.657   0.005      -0.012     -0.002
H24   -2.392  1.628   2.728   0.002      -0.007     0.001
H25   -3.072  -0.574  2.209   -0.007     0.004      0.006
H26   -1.400  -0.957  1.890   -0.001     0.003      0.005
H27   -2.775  -1.971  -0.991  -0.003     -0.002     -0.025

## SC=C=CCc1ccc(Cl)cc1

atom  x (Å)   y (Å)   z (Å)   Fx (eV/Å)  Fy (eV/Å)  Fz (eV/Å)
S1    -3.297  -1.439  -0.621  0.024      0.038      0.011
C2    -2.574  0.163   -0.842  -0.093     -0.054     0.037
C3    -1.529  0.331   -1.609  0.197      0.084      -0.512
C4    -0.460  0.453   -2.352  -0.513     0.488      -3.679
C5    0.950   0.393   -1.810  0.057      0.046      -0.364
C6    1.006   0.159   -0.327  -0.083     0.014      0.000
C7    0.657   -1.084  0.202   -0.001     -0.035     0.003
C8    0.667   -1.307  1.571   0.000      -0.037     0.012
C9    1.029   -0.271  2.423   -0.002     0.026      0.001
Cl10  1.046   -0.541  4.134   -0.003     -0.002     -0.003
C11   1.377   0.975   1.925   0.012      -0.015     -0.001
C12   1.361   1.181   0.549   -0.006     0.017      0.001
H13   -3.586  -1.286  0.676   -0.012     0.000      -0.006
H14   -3.073  1.000   -0.375  0.008      -0.002     0.015
H15   -0.603  0.636   -3.744  0.437      -0.594     4.482
H16   1.481   -0.406  -2.334  -0.006     0.021      0.008
H17   1.468   1.322   -2.061  -0.018     -0.021     0.005
H18   0.362   -1.885  -0.463  -0.001     0.008      0.000
H19   0.398   -2.271  1.979   0.002      0.016      -0.008
H20   1.655   1.768   2.603   0.001      0.006      -0.002
H21   1.628   2.153   0.156   -0.001     -0.001     0.000

## OCCSCOc1ccccc1

atom  x (Å)   y (Å)   z (Å)   Fx (eV/Å)  Fy (eV/Å)  Fz (eV/Å)
O1    1.296   -2.131  -1.478  0.038      0.001      -0.021
C2    2.241   -1.168  -1.889  0.007      -0.037     0.017
C3    3.083   -0.628  -0.744  -0.007     0.018      0.000
S4    2.253   0.558   0.344   0.000      -0.022     -0.003
C5    1.174   -0.514  1.308   0.012      0.007      0.001
O6    -0.040  -0.882  0.679   -0.017     0.014      0.012
C7    -1.047  0.050   0.609   -0.006     -0.042     -0.025
C8    -2.234  -0.408  0.039   -0.011     -0.011     -0.008
C9    -3.318  0.446   -0.071  0.095      -0.062     0.015
C10   -3.230  1.760   0.383   5.117      -3.990     0.536
C11   -2.043  2.206   0.944   0.040      -0.099     -0.017
C12   -0.941  1.359   1.061   0.042      0.065      0.031
H13   0.652   -1.705  -0.901  -0.022     0.012      0.015
H14   1.766   -0.337  -2.415  -0.018     0.017      -0.013
H15   2.902   -1.679  -2.590  -0.002     0.001      0.002
H16   3.474   -1.450  -0.144  0.007      -0.003     0.005
H17   3.929   -0.068  -1.144  -0.002     -0.003     -0.003
H18   1.689   -1.451  1.503   0.003      0.005      -0.005
H19   0.974   -0.004  2.250   -0.006     -0.003     -0.002
H20   -2.285  -1.432  -0.303  0.004      -0.005     -0.001
H21   -4.237  0.083   -0.510  0.005      0.014      0.002
H22   -3.975  2.345   0.307   -5.263     4.139      -0.537
H23   -1.958  3.226   1.293   -0.005     -0.006     -0.001
H24   -0.023  1.742   1.479   -0.008     -0.013     -0.003